**Calculated enthalpies of isomers (isolated molecules, 298.15 K, ±0.2 kcal/mol)**

**C10H10O2**

{"isomer": "O=C(O)/C=C/Cc1ccccc1", "delta_h_relative_to_the_lowest_isomer_listed_kcal_per_mol": 0.0}
{"isomer": "O=C(O)/C=C\\Cc1ccccc1", "delta_h_relative_to_the_lowest_isomer_listed_kcal_per_mol": 1.7}

**C13H24**

{"isomer": "C1CCC[C@@H]2CCCCC[C@H]2CC1", "delta_h_relative_to_the_lowest_isomer_listed_kcal_per_mol": 0.0}
{"isomer": "C1CCC[C@H]2CCCCC[C@H]2CC1", "delta_h_relative_to_the_lowest_isomer_listed_kcal_per_mol": 0.8}

**C7H7ClO2**

{"isomer": "C#C[C@@H]1C(=O)OC[C@H]1CCl", "delta_h_relative_to_the_lowest_isomer_listed_kcal_per_mol": 0.0}
{"isomer": "C#C[C@@H]1C(=O)OC[C@@H]1CCl", "delta_h_relative_to_the_lowest_isomer_listed_kcal_per_mol": 0.3}